Enthalpies of homolysis (computed, isolated molecules, 298.15 K, some bonds left out, machine-learned potential, ±0.03 eV):

**O=C(NCc1ccncc1C(F)(F)F)c1ncncc1F**

| bond | radicals formed | enthalpy of homolysis (eV) |
| --- | --- | --- |
| C-F | O=C(NCc1ccncc1C(F)(F)F)c1[c]cncn1 + [F] | 5.321 |
| C-F | O=C(NCc1ccncc1[C](F)F)c1ncncc1F + [F] | 5.209 |
| C-H | O=C(NCc1[c]cncc1C(F)(F)F)c1ncncc1F + [H] | 4.993 |
| N-H | O=C([N]Cc1ccncc1C(F)(F)F)c1ncncc1F + [H] | 4.903 |
| C-H | O=C(NCc1ccncc1C(F)(F)F)c1n[c]ncc1F + [H] | 4.802 |
| C-C | O=C(NCc1[c]cncc1)c1ncncc1F + F[C](F)F | 4.761 |
| C-H | O=C(NCc1ccncc1C(F)(F)F)c1ncn[c]c1F + [H] | 4.693 |
| C-H | O=C(NCc1ccn[c]c1C(F)(F)F)c1ncncc1F + [H] | 4.684 |
| C-H | O=C(NCc1c[c]ncc1C(F)(F)F)c1ncncc1F + [H] | 4.683 |
| C-N | O=[C]c1ncncc1F + [NH]Cc1ccncc1C(F)(F)F | 4.432 |
| C-C | O=[C]NCc1ccncc1C(F)(F)F + Fc1[c]ncnc1 | 4.175 |
| C-C | [CH2]NC(=O)c1ncncc1F + FC(F)(F)c1[c]ccnc1 | 4.153 |
| C-N | [NH]C(=O)c1ncncc1F + [CH2]c1ccncc1C(F)(F)F | 3.895 |
| C-H | O=C(N[CH]c1ccncc1C(F)(F)F)c1ncncc1F + [H] | 3.584 |

**O=C(NCc1cnccn1)C1CCCc2ccccc2C1**

| bond | radicals formed | enthalpy of homolysis (eV) |
| --- | --- | --- |
| C-H | O=C(NCc1cnccn1)C1CCCc2cc[c]cc2C1 + [H] | 4.888 |
| C-H | O=C(NCc1cnccn1)C1CCCc2c[c]ccc2C1 + [H] | 4.887 |
| C-H | O=C(NCc1cnccn1)C1CCCc2[c]cccc2C1 + [H] | 4.870 |
| C-H | O=C(NCc1cnccn1)C1CCCc2ccc[c]c2C1 + [H] | 4.869 |
| N-H | O=C([N]Cc1cnccn1)C1CCCc2ccccc2C1 + [H] | 4.739 |
| C-H | O=C(NCc1cn[c]cn1)C1CCCc2ccccc2C1 + [H] | 4.675 |
| C-H | O=C(NCc1cnc[c]n1)C1CCCc2ccccc2C1 + [H] | 4.664 |
| C-H | O=C(NCc1[c]nccn1)C1CCCc2ccccc2C1 + [H] | 4.642 |
| C-H | O=C(NCc1cnccn1)C1[CH]CCc2ccccc2C1 + [H] | 4.296 |
| C-H | O=C(NCc1cnccn1)C1C[CH]Cc2ccccc2C1 + [H] | 4.268 |
| C-N | O=[C]C1CCCc2ccccc2C1 + [NH]Cc1cnccn1 | 4.215 |
| C-C | [CH2]NC(=O)C1CCCc2ccccc2C1 + [c]1cnccn1 | 4.071 |
| C-H | O=C(NCc1cnccn1)C1[CH]c2ccccc2CCC1 + [H] | 3.977 |
| C-H | O=C(NCc1cnccn1)C1CC[CH]c2ccccc2C1 + [H] | 3.912 |
| C-H | O=C(NCc1cnccn1)[C]1CCCc2ccccc2C1 + [H] | 3.908 |
| C-C | O=[C]NCc1cnccn1 + [CH]1CCCc2ccccc2C1 | 3.770 |
| C-N | [NH]C(=O)C1CCCc2ccccc2C1 + [CH2]c1cnccn1 | 3.663 |
| C-H | O=C(N[CH]c1cnccn1)C1CCCc2ccccc2C1 + [H] | 3.408 |

**O=C(Nc1[nH]cc2ccccc12)c1cnc2ncnnc2c1**

| bond | radicals formed | enthalpy of homolysis (eV) |
| --- | --- | --- |
| C-N | [NH]C(=O)c1cnc2ncnnc2c1 + [c]1[nH]cc2ccccc12 | 5.019 |
| C-H | O=C(Nc1[nH][c]c2ccccc12)c1cnc2ncnnc2c1 + [H] | 4.970 |
| C-H | O=C(Nc1[nH]cc2cc[c]cc12)c1cnc2ncnnc2c1 + [H] | 4.897 |
| C-H | O=C(Nc1[nH]cc2[c]cccc12)c1cnc2ncnnc2c1 + [H] | 4.896 |
| C-H | O=C(Nc1[nH]cc2c[c]ccc12)c1cnc2ncnnc2c1 + [H] | 4.893 |
| C-H | O=C(Nc1[nH]cc2ccccc12)c1[c]c2nncnc2nc1 + [H] | 4.861 |
| C-H | O=C(Nc1[nH]cc2ccc[c]c12)c1cnc2ncnnc2c1 + [H] | 4.852 |
| C-H | O=C(Nc1[nH]cc2ccccc12)c1cnc2n[c]nnc2c1 + [H] | 4.777 |
| C-C | O=[C]Nc1[nH]cc2ccccc12 + [c]1cnc2ncnnc2c1 | 4.466 |
| C-H | O=C(Nc1[nH]cc2ccccc12)c1[c]nc2ncnnc2c1 + [H] | 4.463 |
| N-H | O=C(NC1=c2ccccc2=C[N]1)c1cnc2ncnnc2c1 + [H] | 3.341 |
| N-H | O=C([N]c1[nH]cc2ccccc12)c1cnc2ncnnc2c1 + [H] | 2.983 |
| C-N | O=[C]c1cnc2ncnnc2c1 + [NH]c1[nH]cc2ccccc12 | 2.959 |

**O=C(Nc1c[nH]c(C(F)(F)F)c1)Nc1ccc2cn[nH]c2c1**

| bond | radicals formed | enthalpy of homolysis (eV) |
| --- | --- | --- |
| C-H | O=C(Nc1[c]c(C(F)(F)F)[nH]c1)Nc1ccc2cn[nH]c2c1 + [H] | 5.259 |
| C-H | O=C(Nc1[c][nH]c(C(F)(F)F)c1)Nc1ccc2cn[nH]c2c1 + [H] | 5.170 |
| C-F | O=C(Nc1c[nH]c([C](F)F)c1)Nc1ccc2cn[nH]c2c1 + [F] | 5.169 |
| C-H | O=C(Nc1c[nH]c(C(F)(F)F)c1)Nc1ccc2[c]n[nH]c2c1 + [H] | 5.070 |
| C-C | O=C(Nc1c[c][nH]c1)Nc1ccc2cn[nH]c2c1 + F[C](F)F | 5.021 |
| C-H | O=C(Nc1[c]c2[nH]ncc2cc1)Nc1c[nH]c(C(F)(F)F)c1 + [H] | 4.986 |
| C-H | O=C(Nc1[c]cc2cn[nH]c2c1)Nc1c[nH]c(C(F)(F)F)c1 + [H] | 4.923 |
| C-H | O=C(Nc1c[nH]c(C(F)(F)F)c1)Nc1c[c]c2cn[nH]c2c1 + [H] | 4.919 |
| C-N | [NH]C(=O)Nc1ccc2cn[nH]c2c1 + FC(F)(F)c1c[c]c[nH]1 | 4.749 |
| C-N | [NH]C(=O)Nc1c[nH]c(C(F)(F)F)c1 + [c]1ccc2cn[nH]c2c1 | 4.505 |
| N-H | O=C(Nc1c[nH]c(C(F)(F)F)c1)Nc1ccc2c(c1)[N]N=C2 + [H] | 4.284 |
| N-H | O=C(NC1=C[N]C(C(F)(F)F)=C1)Nc1ccc2cn[nH]c2c1 + [H] | 3.918 |
| N-H | O=C([N]c1ccc2cn[nH]c2c1)Nc1c[nH]c(C(F)(F)F)c1 + [H] | 3.861 |
| N-H | O=C([N]c1c[nH]c(C(F)(F)F)c1)Nc1ccc2cn[nH]c2c1 + [H] | 3.699 |
| C-N | O=[C]Nc1c[nH]c(C(F)(F)F)c1 + [NH]c1ccc2cn[nH]c2c1 | 3.515 |
| C-N | O=[C]Nc1ccc2cn[nH]c2c1 + [NH]c1c[nH]c(C(F)(F)F)c1 | 3.477 |

**O=C(Nc1c[nH]c(CCO)n1)c1ccc2ccccc2c1**

| bond | radicals formed | enthalpy of homolysis (eV) |
| --- | --- | --- |
| C-H | O=C(Nc1[c][nH]c(CCO)n1)c1ccc2ccccc2c1 + [H] | 5.320 |
| C-N | [NH]C(=O)c1ccc2ccccc2c1 + OCCc1n[c]c[nH]1 | 5.082 |
| C-C | O=C(Nc1c[nH][c]n1)c1ccc2ccccc2c1 + [CH2]CO | 4.923 |
| C-H | O=C(Nc1c[nH]c(CCO)n1)c1ccc2[c]cccc2c1 + [H] | 4.910 |
| C-H | O=C(Nc1c[nH]c(CCO)n1)c1ccc2ccc[c]c2c1 + [H] | 4.908 |
| C-H | O=C(Nc1c[nH]c(CCO)n1)c1c[c]c2ccccc2c1 + [H] | 4.906 |
| C-H | O=C(Nc1c[nH]c(CCO)n1)c1ccc2cc[c]cc2c1 + [H] | 4.898 |
| C-H | O=C(Nc1c[nH]c(CCO)n1)c1ccc2c[c]ccc2c1 + [H] | 4.892 |
| C-H | O=C(Nc1c[nH]c(CCO)n1)c1[c]c2ccccc2cc1 + [H] | 4.821 |
| C-H | O=C(Nc1c[nH]c(CCO)n1)c1[c]cc2ccccc2c1 + [H] | 4.810 |
| O-H | [O]CCc1nc(NC(=O)c2ccc3ccccc3c2)c[nH]1 + [H] | 4.616 |
| C-C | O=[C]Nc1c[nH]c(CCO)n1 + [c]1ccc2ccccc2c1 | 4.465 |
| C-O | [CH2]Cc1nc(NC(=O)c2ccc3ccccc3c2)c[nH]1 + [OH] | 4.215 |
| C-H | O=C(Nc1c[nH]c(C[CH]O)n1)c1ccc2ccccc2c1 + [H] | 4.106 |
| N-H | O=C([N]c1c[nH]c(CCO)n1)c1ccc2ccccc2c1 + [H] | 4.034 |
| C-H | O=C(Nc1c[nH]c([CH]CO)n1)c1ccc2ccccc2c1 + [H] | 3.821 |
| N-H | O=C(NC1=C[N]C(CCO)=N1)c1ccc2ccccc2c1 + [H] | 3.789 |
| C-N | O=[C]c1ccc2ccccc2c1 + [NH]c1c[nH]c(CCO)n1 | 3.561 |
| C-C | [CH2]c1nc(NC(=O)c2ccc3ccccc3c2)c[nH]1 + [CH2]O | 3.321 |

**O=C(Nc1c[nH]nc1Cc1ccccc1)C1CCOS1**

| bond | radicals formed | enthalpy of homolysis (eV) |
| --- | --- | --- |
| C-H | O=C(Nc1[c][nH]nc1Cc1ccccc1)C1CCOS1 + [H] | 5.236 |
| C-H | O=C(Nc1c[nH]nc1Cc1c[c]ccc1)C1CCOS1 + [H] | 4.903 |
| C-H | O=C(Nc1c[nH]nc1Cc1cc[c]cc1)C1CCOS1 + [H] | 4.896 |
| C-H | O=C(Nc1c[nH]nc1Cc1[c]cccc1)C1CCOS1 + [H] | 4.886 |
| C-C | O=C(Nc1[c]n[nH]c1)C1CCOS1 + [CH2]c1ccccc1 | 4.403 |
| N-H | O=C(NC1=C[N]N=C1Cc1ccccc1)C1CCOS1 + [H] | 4.297 |
| C-H | O=C(Nc1c[nH]nc1Cc1ccccc1)C1[CH]COS1 + [H] | 4.285 |
| C-H | O=C(Nc1c[nH]nc1Cc1ccccc1)C1C[CH]OS1 + [H] | 4.197 |
| C-C | [CH2]c1n[nH]cc1NC(=O)C1CCOS1 + [c]1ccccc1 | 4.158 |
| N-H | O=C([N]c1c[nH]nc1Cc1ccccc1)C1CCOS1 + [H] | 4.142 |
| C-N | O=[C]C1CCOS1 + [NH]c1c[nH]nc1Cc1ccccc1 | 3.868 |
| C-H | O=C(Nc1c[nH]nc1[CH]c1ccccc1)C1CCOS1 + [H] | 3.734 |
| C-H | O=C(Nc1c[nH]nc1Cc1ccccc1)[C]1CCOS1 + [H] | 3.687 |
| C-C | O=[C]Nc1c[nH]nc1Cc1ccccc1 + [CH]1CCOS1 | 3.575 |

**O=C(Nc1cc(OC(F)(F)F)c(F)cn1)Nc1cccnn1**

| bond | radicals formed | enthalpy of homolysis (eV) |
| --- | --- | --- |
| C-F | O=C(Nc1cc(O[C](F)F)c(F)cn1)Nc1cccnn1 + [F] | 5.521 |
| C-F | O=C(Nc1cc(OC(F)(F)F)[c]cn1)Nc1cccnn1 + [F] | 5.324 |
| C-H | O=C(Nc1[c]c(OC(F)(F)F)c(F)cn1)Nc1cccnn1 + [H] | 4.951 |
| C-H | O=C(Nc1cc(OC(F)(F)F)c(F)cn1)Nc1c[c]cnn1 + [H] | 4.851 |
| C-H | O=C(Nc1[c]ccnn1)Nc1cc(OC(F)(F)F)c(F)cn1 + [H] | 4.841 |
| C-H | O=C(Nc1cc(OC(F)(F)F)c(F)cn1)Nc1cc[c]nn1 + [H] | 4.781 |
| C-N | [NH]C(=O)Nc1cc(OC(F)(F)F)c(F)cn1 + [c]1cccnn1 | 4.759 |
| C-N | [NH]C(=O)Nc1cccnn1 + Fc1cn[c]cc1OC(F)(F)F | 4.726 |
| C-H | O=C(Nc1cc(OC(F)(F)F)c(F)[c]n1)Nc1cccnn1 + [H] | 4.719 |
| C-O | O=C(Nc1c[c]c(F)cn1)Nc1cccnn1 + [O]C(F)(F)F | 4.706 |
| N-H | O=C([N]c1cccnn1)Nc1cc(OC(F)(F)F)c(F)cn1 + [H] | 4.510 |
| N-H | O=C([N]c1cc(OC(F)(F)F)c(F)cn1)Nc1cccnn1 + [H] | 4.424 |
| C-N | O=[C]Nc1cc(OC(F)(F)F)c(F)cn1 + [NH]c1cccnn1 | 3.873 |
| C-N | O=[C]Nc1cccnn1 + [NH]c1cc(OC(F)(F)F)c(F)cn1 | 3.816 |
| C-O | [O]c1cc(NC(=O)Nc2cccnn2)ncc1F + F[C](F)F | 3.646 |

**O=C(Nc1cc2c(S)nnnc2cc1F)NC1CC2CCCC21**

| bond | radicals formed | enthalpy of homolysis (eV) |
| --- | --- | --- |
| C-F | O=C(Nc1[c]cc2nnnc(S)c2c1)NC1CC2CCCC21 + [F] | 5.477 |
| C-H | O=C(Nc1cc2c(S)nnnc2[c]c1F)NC1CC2CCCC21 + [H] | 5.130 |
| C-H | O=C(Nc1[c]c2c(S)nnnc2cc1F)NC1CC2CCCC21 + [H] | 4.958 |
| C-N | [NH]C(=O)NC1CC2CCCC21 + Fc1[c]cc2c(S)nnnc2c1 | 4.766 |
| C-H | O=C(Nc1cc2c(S)nnnc2cc1F)NC1C[C]2CCCC21 + [H] | 4.500 |
| C-H | O=C(Nc1cc2c(S)nnnc2cc1F)NC1CC2CCC[C]21 + [H] | 4.471 |
| N-H | O=C([N]C1CC2CCCC21)Nc1cc2c(S)nnnc2cc1F + [H] | 4.331 |
| C-H | O=C(Nc1cc2c(S)nnnc2cc1F)NC1[CH]C2CCCC21 + [H] | 4.313 |
| C-H | O=C(Nc1cc2c(S)nnnc2cc1F)NC1CC2[CH]CCC21 + [H] | 4.288 |
| C-H | O=C(Nc1cc2c(S)nnnc2cc1F)NC1CC2C[CH]CC21 + [H] | 4.265 |
| C-H | O=C(Nc1cc2c(S)nnnc2cc1F)NC1CC2CC[CH]C21 + [H] | 4.216 |
| C-N | O=[C]Nc1cc2c(S)nnnc2cc1F + [NH]C1CC2CCCC12 | 4.185 |
| N-H | O=C([N]c1cc2c(S)nnnc2cc1F)NC1CC2CCCC21 + [H] | 4.151 |
| C-H | O=C(N[C]1CC2CCCC12)Nc1cc2c(S)nnnc2cc1F + [H] | 4.084 |
| C-N | [NH]C(=O)Nc1cc2c(S)nnnc2cc1F + [CH]1CC2CCCC12 | 4.064 |
| S-H | O=C(Nc1cc2c([S])nnnc2cc1F)NC1CC2CCCC21 + [H] | 3.885 |
| C-S | O=C(Nc1cc2[c]nnnc2cc1F)NC1CC2CCCC21 + [SH] | 3.639 |
| C-N | O=[C]NC1CC2CCCC21 + [NH]c1cc2c(S)nnnc2cc1F | 3.626 |